Conformers (computed, isolated molecules, atoms numbered as in the SMILES, hydrogens last, ±0.004 eV)

**C=C(N)/C=C\Cc1ccccc1**

| conformer | shape | relative energy (eV) |
| --- | --- | --- |
| 1 | C1-C2-N3-H15 15°; C1-C2-C4-C5 165°; C4-C5-C6-C7 94°; C5-C6-C7-C8 -14° | 0.000 |
| 2 | C1-C2-N3-H15 -15°; C1-C2-C4-C5 -163°; C4-C5-C6-C7 -100°; C5-C6-C7-C8 22° | 0.001 |
| 3 | C1-C2-N3-H15 -142°; C1-C2-C4-C5 -164°; C4-C5-C6-C7 -89°; C5-C6-C7-C8 154° | 0.008 |
| 4 | C1-C2-N3-H15 -140°; C1-C2-C4-C5 -159°; C4-C5-C6-C7 124°; C5-C6-C7-C8 109° | 0.035 |
| 5 | C1-C2-N3-H15 -139°; C1-C2-C4-C5 -160°; C4-C5-C6-C7 120°; C5-C6-C7-C8 -73° | 0.036 |

**C[C@@H]1C[C@@H](CO)OC1=O**

| conformer | shape | relative energy (eV) |
| --- | --- | --- |
| 1 | C3-C4-C5-O6 55°; C4-C5-O6-H19 75° | 0.000 |
| 2 | C3-C4-C5-O6 56°; C4-C5-O6-H19 63° | 0.005 |
| 3 | C3-C4-C5-O6 179°; C4-C5-O6-H19 -58° | 0.023 |
| 4 | C3-C4-C5-O6 -67°; C4-C5-O6-H19 -172° | 0.066 |
| 5 | C3-C4-C5-O6 -63°; C4-C5-O6-H19 -78° | 0.115 |

**CC(=O)Nc1cccc(S(=O)(=O)NCF)c1**

| conformer | shape | relative energy (eV) |
| --- | --- | --- |
| 1 | C1-C2-N4-C5 177°; C2-N4-C5-C6 -3°; C8-C9-S10-O11 20°; C9-S10-N13-C14 -79°; S10-N13-C14-F15 78° | 0.000 |
| 2 | C1-C2-N4-C5 177°; C2-N4-C5-C6 -173°; C8-C9-S10-O11 -155°; C9-S10-N13-C14 71°; S10-N13-C14-F15 -83° | 0.040 |
| 3 | C1-C2-N4-C5 1°; C2-N4-C5-C6 138°; C8-C9-S10-O11 -21°; C9-S10-N13-C14 76°; S10-N13-C14-F15 -79° | 0.134 |

**C1C[C@@H]2[C@@H]3CNC[C@@H]3N[C@H]2C1**

| conformer | shape | relative energy (eV) |
| --- | --- | --- |
| 1 | differs in other angles | 0.000 |
| 2 | differs in other angles | 0.023 |

**C1C[C@@H]2[C@@H]3CNC[C@H]3N[C@@H]2C1**

| conformer | shape | relative energy (eV) |
| --- | --- | --- |
| 1 | differs in other angles | 0.000 |
| 2 | differs in other angles | 0.021 |

**CN(C)C1=C[C@@H](C(=O)O)C1**

| conformer | shape | relative energy (eV) |
| --- | --- | --- |
| 1 | C1-N2-C4-C5 -151°; C5-C6-C7-O8 93°; C6-C7-O9-H19 177° | 0.000 |
| 2 | C1-N2-C4-C5 12°; C5-C6-C7-O8 94°; C6-C7-O9-H19 178° | 0.016 |
| 3 | C1-N2-C4-C5 -150°; C5-C6-C7-O8 12°; C6-C7-O9-H19 -178° | 0.036 |